Distorted molecules, calculated positions (Å) and forces (kcal/mol/Å, ±0.2). Atoms in the order of the SMILES, hydrogens last

## C#CC(=O)/C=C/[C@H](O)c1ccc(OC)cc1

Energy above the relaxed shape: 66.4 kcal/mol

atom x y z Fx Fy Fz
C1 -0.008 5.069 -0.289 -187.9 128.8 -187.9
C2 0.656 4.481 0.403 158.9 -120.7 172.7
C3 1.632 3.860 1.340 43.3 46.0 -47.1
O4 2.709 4.454 1.556 -46.2 -19.6 3.2
C5 1.411 2.505 1.715 25.2 -32.7 60.5
C6 0.314 1.812 1.412 -5.6 34.5 -12.7
C7 -0.014 0.446 1.850 85.2 42.2 64.6
O8 1.077 0.026 2.813 -38.6 -2.0 -20.7
C9 -0.049 -0.386 0.741 -57.6 -134.0 -107.2
C10 -1.334 -1.140 0.402 133.3 29.7 -27.2
C11 -1.376 -2.005 -0.679 -37.5 10.1 2.6
C12 -0.254 -2.186 -1.514 7.0 21.1 54.5
O13 -0.253 -3.004 -2.524 -22.9 -47.2 -52.7
C14 -1.496 -3.760 -2.853 85.0 117.9 -37.9
C15 0.987 -1.590 -1.194 -19.9 21.6 31.1
C16 1.089 -0.713 -0.043 -135.3 -66.9 -55.9
H17 -0.780 5.431 -1.026 37.4 -8.7 33.4
H18 2.174 2.109 2.456 -23.5 7.8 -28.0
H19 -0.414 2.311 0.751 4.8 -10.4 7.6
H20 -0.913 0.511 2.354 -46.2 -4.5 27.4
H21 0.885 -0.916 2.954 5.8 10.5 0.2
H22 -2.141 -0.975 0.991 -56.2 10.1 38.2
H23 -2.409 -2.423 -0.893 38.5 5.0 1.1
H24 -1.749 -4.304 -2.107 -39.2 -85.0 114.5
H25 -2.221 -3.081 -3.128 -38.9 33.0 -9.7
H26 -1.208 -4.276 -3.663 20.1 -47.4 -61.7
H27 1.804 -1.819 -1.882 -1.4 5.8 12.1
H28 1.924 -0.261 0.148 112.1 55.0 25.0

Bond to hydrogen, length, relaxed length, force on H away from its neighbour:
C1–H17 1.127 1.062 -50.3
C5–H18 1.135 1.080 -36.8
C6–H19 1.103 1.084 -12.4
C7–H20 1.033 1.099 53.3
O8–H21 0.972 0.959 -11.3
C10–H22 1.013 1.083 68.7
C11–H23 1.135 1.079 -37.1
C14–H24 0.957 1.091 147.9
C14–H25 1.031 1.092 51.7
C14–H26 1.003 1.085 80.0
C15–H27 1.092 1.081 -9.9
C16–H28 0.969 1.081 127.2

## CCC=C=CC(N)=O

Energy above the relaxed shape: 13.6 kcal/mol

atom x y z Fx Fy Fz
C1 2.013 -0.630 -0.217 12.7 -27.1 -29.6
C2 1.638 0.444 -1.242 5.3 -28.2 -2.9
C3 0.394 1.145 -0.836 32.3 41.9 -103.6
C4 -0.303 0.981 0.177 -92.0 -39.9 154.1
C5 -1.033 0.696 1.313 71.5 46.1 -62.0
C6 -2.051 -0.278 1.362 -80.1 -62.7 17.8
N7 -2.319 -1.013 0.237 -26.0 -21.3 15.6
O8 -2.732 -0.525 2.374 27.6 17.9 -14.6
H9 2.940 -1.151 -0.522 -8.0 7.1 -0.3
H10 2.220 -0.234 0.753 -4.5 8.8 15.4
H11 1.252 -1.427 -0.163 3.0 12.0 3.8
H12 2.432 1.176 -1.310 5.3 4.3 -3.6
H13 1.510 -0.011 -2.266 1.8 11.3 23.2
H14 0.018 1.922 -1.528 6.7 -7.5 4.2
H15 -0.848 1.220 2.229 2.6 5.7 5.4
H16 -3.154 -1.634 0.223 29.6 24.8 6.4
H17 -1.932 -0.743 -0.618 12.0 6.8 -29.2

Bond to hydrogen, length, relaxed length, force on H away from its neighbour:
C1–H9 1.106 1.089 -10.0
C1–H10 1.068 1.090 16.4
C1–H11 1.103 1.089 -10.6
C2–H12 1.082 1.094 7.0
C2–H13 1.128 1.092 -25.8
C3–H14 1.106 1.085 -10.2
C5–H15 1.071 1.082 7.9
N7–H16 1.041 1.003 -38.6
N7–H17 0.977 1.003 32.2